Effects of one substituent, computed (gas phase, 298.15 K, from a machine-learned potential, ±0.02 eV):

Addition of hydrogen cyanide to the carbonyl group with C#N:

substituent,molecule,product,reaction enthalpy (eV)
propynyl,CC#CCC(=O)CCC#N,CC#CCC(O)(C#N)CCC#N,-0.517
4-fluorophenyl,N#CCCC(=O)Cc1ccc(F)cc1,N#CCCC(O)(C#N)Cc1ccc(F)cc1,-0.517
methylsulfinyl,CS(=O)CC(=O)CCC#N,CS(=O)CC(O)(C#N)CCC#N,-0.500
4-(trifluoromethyl)phenyl,N#CCCC(=O)Cc1ccc(C(F)(F)F)cc1,N#CCCC(O)(C#N)Cc1ccc(C(F)(F)F)cc1,-0.449
methyl,CCC(=O)CCC#N,CCC(O)(C#N)CCC#N,-0.435
H,CC(=O)CCC#N,CC(O)(C#N)CCC#N,-0.424
trimethylsilyl,C[Si](C)(C)CC(=O)CCC#N,C[Si](C)(C)CC(O)(C#N)CCC#N,-0.254

Bond dissociation enthalpy:

substituent,molecule,product,bond dissociation enthalpy (eV)
4-pyridyl,O=C(Cc1ccncc1)Cc1ccco1,O=[C]Cc1ccco1 + [CH2]c1ccncc1,3.213
phenoxy,O=C(COc1ccccc1)Cc1ccco1,O=[C]Cc1ccco1 + [CH2]Oc1ccccc1,3.533
dimethylphosphino,CP(C)CC(=O)Cc1ccco1,[CH2]P(C)C + O=[C]Cc1ccco1,3.547
trifluoromethyl,O=C(Cc1ccco1)CC(F)(F)F,O=[C]Cc1ccco1 + [CH2]C(F)(F)F,3.682
methyl,CCC(=O)Cc1ccco1,[CH2]C + O=[C]Cc1ccco1,3.693
H,CC(=O)Cc1ccco1 (2-(2-oxopropyl)furan),[CH3] + O=[C]Cc1ccco1,3.722
hydroxymethyl,O=C(CCO)Cc1ccco1,O=[C]Cc1ccco1 + [CH2]CO,3.803

substituent,molecule,product,bond dissociation enthalpy (eV)
carbamoyl,NC(=O)c1ccc(Cc2ccccc2)s1,NC(=O)c1[c]cc(Cc2ccccc2)s1 + [H],4.948
tert-butyl,CC(C)(C)c1ccc(Cc2ccccc2)s1,CC(C)(C)c1[c]cc(Cc2ccccc2)s1 + [H],4.963
acetyl,CC(=O)c1ccc(Cc2ccccc2)s1,CC(=O)c1[c]cc(Cc2ccccc2)s1 + [H],4.978
phenyl,c1ccc(Cc2ccc(-c3ccccc3)s2)cc1,[c]1cc(Cc2ccccc2)sc1-c1ccccc1 + [H],4.980
aminomethyl,NCc1ccc(Cc2ccccc2)s1,NCc1[c]cc(Cc2ccccc2)s1 + [H],4.988
methyl,Cc1ccc(Cc2ccccc2)s1,Cc1[c]cc(Cc2ccccc2)s1 + [H],4.990
isopropyl,CC(C)c1ccc(Cc2ccccc2)s1,CC(C)c1[c]cc(Cc2ccccc2)s1 + [H],4.990
ethyl,CCc1ccc(Cc2ccccc2)s1,CCc1[c]cc(Cc2ccccc2)s1 + [H],4.990
hydroxymethyl,OCc1ccc(Cc2ccccc2)s1,OCc1[c]cc(Cc2ccccc2)s1 + [H],4.992
cyclopropyl,c1ccc(Cc2ccc(C3CC3)s2)cc1,[c]1cc(Cc2ccccc2)sc1C1CC1 + [H],4.992
H,c1ccc(Cc2cccs2)cc1 (2-benzylthiophene),[c]1csc(Cc2ccccc2)c1 + [H],4.993
vinyl,C=Cc1ccc(Cc2ccccc2)s1,C=Cc1[c]cc(Cc2ccccc2)s1 + [H],5.004
dimethylamino,CN(C)c1ccc(Cc2ccccc2)s1,CN(C)c1[c]cc(Cc2ccccc2)s1 + [H],5.007
formyl,O=Cc1ccc(Cc2ccccc2)s1,O=Cc1[c]cc(Cc2ccccc2)s1 + [H],5.017
acetamido,CC(=O)Nc1ccc(Cc2ccccc2)s1,CC(=O)Nc1[c]cc(Cc2ccccc2)s1 + [H],5.023
methylthio,CSc1ccc(Cc2ccccc2)s1,CSc1[c]cc(Cc2ccccc2)s1 + [H],5.023
amino,Nc1ccc(Cc2ccccc2)s1,Nc1[c]cc(Cc2ccccc2)s1 + [H],5.026
methoxy,COc1ccc(Cc2ccccc2)s1,COc1[c]cc(Cc2ccccc2)s1 + [H],5.031
mercapto,Sc1ccc(Cc2ccccc2)s1,Sc1[c]cc(Cc2ccccc2)s1 + [H],5.031
acetoxy,CC(=O)Oc1ccc(Cc2ccccc2)s1,CC(=O)Oc1[c]cc(Cc2ccccc2)s1 + [H],5.035
hydroxy,Oc1ccc(Cc2ccccc2)s1,Oc1[c]cc(Cc2ccccc2)s1 + [H],5.037
ethynyl,C#Cc1ccc(Cc2ccccc2)s1,C#Cc1[c]cc(Cc2ccccc2)s1 + [H],5.039
carboxy,O=C(O)c1ccc(Cc2ccccc2)s1,O=C(O)c1[c]cc(Cc2ccccc2)s1 + [H],5.048
bromo,Brc1ccc(Cc2ccccc2)s1,Brc1[c]cc(Cc2ccccc2)s1 + [H],5.052
methoxycarbonyl,COC(=O)c1ccc(Cc2ccccc2)s1,COC(=O)c1[c]cc(Cc2ccccc2)s1 + [H],5.054
trifluoromethyl,FC(F)(F)c1ccc(Cc2ccccc2)s1,FC(F)(F)c1[c]cc(Cc2ccccc2)s1 + [H],5.059
cyano,N#Cc1ccc(Cc2ccccc2)s1,N#Cc1[c]cc(Cc2ccccc2)s1 + [H],5.063
chloro,Clc1ccc(Cc2ccccc2)s1,Clc1[c]cc(Cc2ccccc2)s1 + [H],5.065
methylsulfonyl,CS(=O)(=O)c1ccc(Cc2ccccc2)s1,CS(=O)(=O)c1[c]cc(Cc2ccccc2)s1 + [H],5.074
fluoro,Fc1ccc(Cc2ccccc2)s1,Fc1[c]cc(Cc2ccccc2)s1 + [H],5.097
nitro,O=[N+]([O-])c1ccc(Cc2ccccc2)s1,O=[N+]([O-])c1[c]cc(Cc2ccccc2)s1 + [H],5.119